Tautomeric equilibria, calculated (isolated molecules, 298.15 K, machine-learned potential, ±0.4 kcal/mol):

tautomer A	tautomer B	ΔH (A to B) (kcal/mol)	ΔG (A to B) (kcal/mol)
CCC(N)C(=O)OC	CCC(N)=C(O)OC	25.9	25.7
CCC(N)C(=O)OC	CC=C(N)C(O)OC	21.2	21.3
CCC(N)C(=O)OC	CCC(=N)C(O)OC	18.8	19.3
CCC(N)C(=O)OCF	CCC(=N)C(O)OCF	14.7	15.1
CCC(N)C(=O)OCF	CC=C(N)C(O)OCF	17.7	17.5
CCC(N)C(=O)OCF	CCC(N)=C(O)OCF	20.8	20.9
CCC(N)C(=O)OCS	CC=C(N)C(O)OCS	21.3	21.2
CCC(N)C(=O)OCS	CCC(=N)C(O)OCS	17.6	17.8
CCC(N)C(=O)OCS	CCC(N)=C(O)OCS	26.0	25.7